**Electron affinities of radicals (calculated, gas phase, 298.15 K, from a machine-learned potential, ±0.5 kcal/mol)**

| radical | anion | electron affinity (kcal/mol) |
| --- | --- | --- |
| COC[CH]S(=O)(=O)O | COC[CH-]S(=O)(=O)O | 57.6 |
| COCCS([O])(=O)=O | COCCS(=O)(=O)[O-] | 106.5 |
| COc1ccc([CH]S(=O)(=O)O)cc1 | COc1ccc([CH-]S(=O)(=O)O)cc1 | 51.0 |
| COc1ccc(CS([O])(=O)=O)cc1 | COc1ccc(CS(=O)(=O)[O-])cc1 | 105.4 |
| [CH2]S(=O)(=O)O | [CH2-]S(=O)(=O)O | 55.1 |
| CS([O])(=O)=O | CS(=O)(=O)[O-] | 103.4 |
| Cc1ccc([CH]S(=O)(=O)O)cc1 | Cc1ccc([CH-]S(=O)(=O)O)cc1 | 53.4 |
| Cc1ccc(CS([O])(=O)=O)cc1 | Cc1ccc(CS(=O)(=O)[O-])cc1 | 105.7 |
| N#C[CH]S(=O)(=O)O | N#C[CH-]S(=O)(=O)O | 78.1 |
| N#CCS([O])(=O)=O | N#CCS(=O)(=O)[O-] | 120.1 |
| N#Cc1ccc([CH]S(=O)(=O)O)cc1 | N#Cc1ccc([CH-]S(=O)(=O)O)cc1 | 69.5 |
| N#Cc1ccc(CS([O])(=O)=O)cc1 | N#Cc1ccc(CS(=O)(=O)[O-])cc1 | 115.2 |
| NC(=O)[CH]S(=O)(=O)O | NC(=O)[CH-]S(=O)(=O)O | 70.6 |
| NC(=O)CS([O])(=O)=O | NC(=O)CS(=O)(=O)[O-] | 117.3 |
| N[CH]S(=O)(=O)O | N[CH-]S(=O)(=O)O | 38.4 |
| NCS([O])(=O)=O | NCS(=O)(=O)[O-] | 107.0 |
| [O]S(=O)(=O)CB(O)O | O=S(=O)([O-])CB(O)O | 112.4 |
| O=S(=O)(O)[CH]B(O)O | O=S(=O)(O)[CH-]B(O)O | 71.1 |
| [O]S(=O)(=O)CBr | O=S(=O)([O-])CBr | 113.4 |
| O=S(=O)(O)[CH]Br | O=S(=O)(O)[CH-]Br | 61.8 |
| [O]S(=O)(=O)CC(F)(F)F | O=S(=O)([O-])CC(F)(F)F | 115.6 |
| O=S(=O)(O)[CH]C(F)(F)F | O=S(=O)(O)[CH-]C(F)(F)F | 76.4 |
| [O]S(=O)(=O)CC1CC1 | O=S(=O)([O-])CC1CC1 | 103.5 |
| O=S(=O)(O)[CH]C1CC1 | O=S(=O)(O)[CH-]C1CC1 | 49.0 |